Conformers, calculated (gas phase, atoms numbered as in the SMILES, hydrogens last, from a machine-learned potential, ±0.004 eV):

**CC(=O)OC/C(CCl)=N\O**

conformer: shape | ΔE (eV)
1: C1-C2-O4-C5 -178°; C2-O4-C5-C6 -77°; O4-C5-C6-C7 -10°; C5-C6-C7-Cl8 -66°; C6-N9-O10-H18 -179° | 0.000
2: C1-C2-O4-C5 -177°; C2-O4-C5-C6 -68°; O4-C5-C6-C7 118°; C5-C6-C7-Cl8 63°; C6-N9-O10-H18 -177° | 0.003
3: C1-C2-O4-C5 178°; C2-O4-C5-C6 -163°; O4-C5-C6-C7 27°; C5-C6-C7-Cl8 63°; C6-N9-O10-H18 179° | 0.006
4: C1-C2-O4-C5 -177°; C2-O4-C5-C6 173°; O4-C5-C6-C7 -25°; C5-C6-C7-Cl8 -64°; C6-N9-O10-H18 -179° | 0.008

**CC(C)(C)/C(CCCl)=N/O**

1: C1-C2-C5-C6 -175°; C2-C5-C6-C7 106°; C5-C6-C7-Cl8 -180°; C5-N9-O10-H24 -178° | 0.000
2: C1-C2-C5-C6 -179°; C2-C5-C6-C7 122°; C5-C6-C7-Cl8 -67°; C5-N9-O10-H24 -179° | 0.057
3: C1-C2-C5-C6 126°; C2-C5-C6-C7 108°; C5-C6-C7-Cl8 -68°; C5-N9-O10-H24 -177° | 0.111

**CC(C)(C)/C(CCO)=N/O**

1: C1-C2-C5-C6 66°; C2-C5-C6-C7 101°; C5-C6-C7-O8 79°; C6-C7-O8-H24 -29°; C5-N9-O10-H25 -178°; hydrogen bond O8-H···O10 1.92 Å | 0.000
2: C1-C2-C5-C6 67°; C2-C5-C6-C7 104°; C5-C6-C7-O8 180°; C6-C7-O8-H24 -68°; C5-N9-O10-H25 -179° | 0.015
3: C1-C2-C5-C6 66°; C2-C5-C6-C7 105°; C5-C6-C7-O8 179°; C6-C7-O8-H24 66°; C5-N9-O10-H25 -178° | 0.044
4: C1-C2-C5-C6 -179°; C2-C5-C6-C7 -116°; C5-C6-C7-O8 63°; C6-C7-O8-H24 -76°; C5-N9-O10-H25 177° | 0.046